**Bond dissociation enthalpies, computed (gas phase, 298.15 K, ±0.4 kcal/mol)**

C=CC(C)(O)C#N:

bond  radicals formed                          bond dissociation enthalpy (kcal/mol)
C-C   [CH]=C (vinyl radical) + C[C](O)C#N      87.3
C-C   C=C[C](O)C#N + [CH3] (methyl radical)    68.3
C-O   C=C[C](C)C#N + [OH] (hydroxyl radical)   74.2
C-C   C=C[C](C)O + [C]#N                       96.9
C-H   [CH]=CC(C)(O)C#N + [H] (hydrogen atom)   112.0
C-H   C=[C]C(C)(O)C#N + [H] (hydrogen atom)    110.7
C-H   [CH2]C(O)(C#N)C=C + [H] (hydrogen atom)  104.4
O-H   C=CC(C)([O])C#N + [H] (hydrogen atom)    108.4

OCCC1=NNCC1:

bond  radicals formed                           bond dissociation enthalpy (kcal/mol)
C-O   [OH] (hydroxyl radical) + [CH2]CC1=NNCC1  97.3
C-C   [CH2]O + [CH2]C1=NNCC1                    72.8
C-C   [CH2]CO + [C]1=NNCC1                      107.5
O-H   [O]CCC1=NNCC1 + [H] (hydrogen atom)       107.2
C-H   O[CH]CC1=NNCC1 + [H] (hydrogen atom)      95.0
C-H   OC[CH]C1=NNCC1 + [H] (hydrogen atom)      85.1
N-H   OCCC1=N[N]CC1 + [H] (hydrogen atom)       85.9
C-H   OCCC1=NN[CH]C1 + [H] (hydrogen atom)      92.6
C-H   OCCC1=NNC[CH]1 + [H] (hydrogen atom)      82.1

NCN=CCO:

bond  radicals formed                       bond dissociation enthalpy (kcal/mol)
C-N   [NH2] (amino radical) + [CH2]N=CCO    77.7
C-N   [CH2]N + [N]=CCO                      74.1
C-C   [CH]=NCN + [CH2]O                     88.8
C-O   [CH2]C=NCN + [OH] (hydroxyl radical)  85.1
N-H   [NH]CN=CCO + [H] (hydrogen atom)      100.8
C-H   N[CH]N=CCO + [H] (hydrogen atom)      79.3
C-H   NCN=[C]CO + [H] (hydrogen atom)       98.8
C-H   NCN=C[CH]O + [H] (hydrogen atom)      79.1
O-H   NCN=CC[O] + [H] (hydrogen atom)       108.5

Brc1ccno1:

bond  radicals formed                    bond dissociation enthalpy (kcal/mol)
C-Br  [Br] (bromine atom) + [c]1ccno1    84.3
C-H   Brc1[c]cno1 + [H] (hydrogen atom)  122.5
C-H   Brc1c[c]no1 + [H] (hydrogen atom)  116.7